Distorted molecules: computed positions (Å) and forces (eV/Å, ±0.009); atoms in the order of the SMILES, hydrogens last

**Nc1ccc(/C=C/C=C\C=O)cc1**

Energy above the relaxed shape: 5.950 eV

atom x y z Fx Fy Fz
N1 1.423 1.454 4.145 7.544 3.638 13.182
C2 1.045 1.299 3.024 -8.033 0.082 -13.141
C3 1.087 0.129 2.300 5.605 -5.681 3.068
C4 0.746 -0.250 1.041 -1.877 -0.819 -0.206
C5 -0.145 0.607 0.445 0.895 0.986 -0.353
C6 -0.688 0.430 -0.822 -3.006 5.647 -0.909
C7 -0.536 -0.549 -1.595 1.035 -7.711 -4.399
C8 -1.241 -0.675 -3.000 1.782 1.195 4.341
C9 -1.077 -1.790 -3.737 -4.351 2.678 -5.075
C10 -0.525 -3.070 -3.562 3.632 -1.301 0.844
O11 0.237 -3.275 -2.569 -2.091 -0.923 -2.742
C12 -0.321 1.815 1.023 -1.339 4.255 2.901
C13 0.084 2.200 2.311 3.188 -2.146 1.165
H14 2.331 0.855 4.394 -2.709 1.838 -0.265
H15 1.475 2.534 4.555 -0.112 -3.964 -1.397
H16 1.842 -0.786 2.924 -2.104 2.552 -1.704
H17 0.775 -1.239 0.540 0.886 0.537 1.144
H18 -1.318 1.302 -1.328 1.169 -1.434 1.590
H19 0.112 -1.496 -1.194 -1.757 2.272 -1.549
H20 -1.840 0.296 -3.145 0.868 -1.907 -0.746
H21 -1.651 -1.676 -4.848 1.457 -0.489 2.951
H22 -0.631 -3.745 -4.589 0.275 0.887 2.870
H23 -0.891 2.655 0.615 -0.188 -0.788 -0.729
H24 -0.016 3.109 2.887 -0.766 0.595 -0.843

Bond to hydrogen, length, relaxed length, force on H away from its neighbour:
N1–H14 1.116 1.006 -3.250
N1–H15 1.156 1.005 -4.203
C3–H16 1.340 1.082 -3.721
C4–H17 1.109 1.081 -0.973
C6–H18 1.189 1.087 -2.348
C7–H19 1.216 1.078 -3.218
C8–H20 1.150 1.086 -1.968
C9–H21 1.256 1.082 -3.321
C10–H22 1.234 1.104 -2.898
C12–H23 1.094 1.083 -0.235
C13–H24 1.081 1.082 0.122

**CO/C=C/C=C\[Si](C)(C)C**

Energy above the relaxed shape: 4.333 eV

atom x y z Fx Fy Fz
C1 -2.631 2.097 1.715 -1.226 0.466 5.204
O2 -1.856 3.165 1.419 0.573 3.445 0.083
C3 -0.669 3.013 0.846 -1.400 -6.771 -1.915
C4 -0.348 1.755 0.295 2.842 3.121 0.110
C5 0.964 1.508 -0.399 -3.180 11.207 3.320
C6 1.558 0.561 -0.892 0.309 -8.819 -1.269
Si7 0.881 -1.181 -0.687 -2.386 -0.984 0.648
C8 2.030 -2.440 -1.364 4.090 3.059 -3.545
C9 0.497 -1.724 1.154 9.108 -3.129 -3.461
C10 -0.915 -1.428 -1.525 4.601 -0.414 -0.073
H11 -3.506 2.471 2.432 1.627 -0.612 -1.949
H12 -2.052 1.463 2.389 -0.079 -0.577 -0.144
H13 -2.978 1.565 0.918 -0.999 -1.280 -2.324
H14 -0.126 3.823 0.601 1.450 3.003 -0.330
H15 -0.840 0.935 0.640 -1.711 -2.161 0.558
H16 1.509 2.563 -0.500 -0.971 -1.808 0.254
H17 2.507 0.504 -1.232 2.891 0.790 -1.306
H18 3.096 -2.348 -0.909 -1.887 -0.620 -0.467
H19 2.319 -2.264 -2.610 -0.986 -0.088 3.346
H20 1.637 -3.383 -1.412 -0.719 -2.619 0.484
H21 1.545 -1.595 1.751 -1.858 0.017 -1.328
H22 0.402 -2.761 1.321 -1.133 -1.049 -0.072
H23 -0.029 -1.089 1.587 -5.483 4.998 4.006
H24 -1.461 -0.695 -1.046 -1.951 0.823 0.720
H25 -1.027 -2.485 -1.457 -1.066 -0.536 0.567
H26 -0.656 -1.221 -2.534 -0.456 0.538 -1.113

Bond to hydrogen, length, relaxed length, force on H away from its neighbour:
C1–H11 1.191 1.084 -2.560
C1–H12 1.092 1.092 0.204
C1–H13 1.019 1.092 2.826
C3–H14 1.005 1.083 3.283
C4–H15 1.017 1.080 2.760
C5–H16 1.192 1.087 -2.066
C6–H17 1.010 1.088 3.112
C8–H18 1.163 1.091 -1.962
C8–H19 1.291 1.091 -3.462
C8–H20 1.023 1.091 2.668
C9–H21 1.213 1.092 -2.257
C9–H22 1.055 1.092 1.122
C9–H23 0.931 1.091 8.367
C10–H24 1.032 1.089 1.951
C10–H25 1.065 1.090 0.680
C10–H26 1.062 1.092 1.051

**NC(=O)[C@H]1C=C[C@H](Cl)C=C1**

Energy above the relaxed shape: 1.664 eV

atom x y z Fx Fy Fz
N1 -0.859 1.194 -1.930 -7.209 -5.298 -4.644
C2 0.001 1.702 -1.246 8.918 6.675 6.575
O3 0.762 2.730 -1.541 -2.842 -3.719 0.384
C4 0.240 1.088 0.221 0.693 -1.885 -1.228
C5 -0.999 0.361 0.776 3.125 1.617 -1.553
C6 -1.023 -0.923 1.018 0.584 -0.749 0.164
C7 0.180 -1.853 0.877 -2.107 1.707 0.951
Cl8 0.385 -2.515 2.544 0.449 -0.263 -0.079
C9 1.380 -1.180 0.360 -0.584 -2.144 0.642
C10 1.434 0.073 0.051 -2.236 3.030 0.409
H11 -1.469 0.372 -1.747 1.243 0.941 0.921
H12 -1.026 1.436 -2.858 0.254 1.179 -1.588
H13 0.585 1.909 0.866 -0.297 -0.173 -0.358
H14 -1.759 1.062 0.783 -2.165 0.609 0.685
H15 -1.913 -1.341 1.417 -0.628 -0.631 0.185
H16 -0.200 -2.644 0.285 0.293 -1.148 -0.563
H17 2.209 -1.824 0.264 1.047 -0.438 -0.202
H18 2.322 0.505 -0.269 1.459 0.689 -0.699

Bond to hydrogen, length, relaxed length, force on H away from its neighbour:
N1–H11 1.040 1.002 -1.311
N1–H12 0.973 1.003 1.763
C4–H13 1.100 1.093 -0.432
C5–H14 1.034 1.083 2.009
C6–H15 1.061 1.080 0.845
C7–H16 1.059 1.089 1.068
C9–H17 1.054 1.082 1.109
C10–H18 1.038 1.082 1.750

**CC1=CCC[C@@H]1Cc1ccccc1**

Energy above the relaxed shape: 2.439 eV

atom x y z Fx Fy Fz
C1 -1.663 0.394 2.481 -2.371 2.691 3.961
C2 -1.602 -0.140 1.207 1.232 -1.518 -4.754
C3 -1.308 -1.389 0.843 0.506 -3.257 2.460
C4 -1.136 -1.691 -0.603 1.035 1.148 -0.010
C5 -1.697 -0.358 -1.159 -2.503 -1.021 -3.692
C6 -1.661 0.719 -0.102 7.348 -5.817 0.739
C7 -0.427 1.597 -0.260 1.170 0.197 1.457
C8 0.926 0.897 -0.433 0.206 -0.440 0.519
C9 1.490 0.718 -1.718 -1.284 0.617 0.092
C10 2.640 0.007 -1.937 -0.659 -0.407 4.274
C11 3.240 -0.552 -0.749 2.382 0.019 -5.981
C12 2.769 -0.320 0.446 2.113 -2.176 6.178
C13 1.638 0.349 0.674 -4.676 2.723 0.754
H14 -2.658 0.935 2.631 0.839 -0.581 -0.200
H15 -0.981 1.217 2.704 0.455 -0.207 -0.188
H16 -1.647 -0.315 3.303 0.325 -0.241 -0.088
H17 -1.150 -2.290 1.590 -0.330 2.080 -1.211
H18 -1.691 -2.555 -0.947 -0.091 -0.117 -0.015
H19 -0.024 -1.871 -0.850 -1.533 0.394 0.302
H20 -1.224 -0.127 -2.163 -0.222 0.245 1.277
H21 -2.826 -0.563 -1.524 2.220 0.410 1.118
H22 -2.405 1.265 0.004 -7.079 5.098 0.138
H23 -0.382 2.295 0.597 0.158 -0.411 -0.059
H24 -0.587 2.254 -1.067 -0.159 0.670 -1.375
H25 0.940 1.149 -2.548 0.074 0.007 -0.102
H26 2.998 -0.168 -2.877 1.049 -0.369 -2.155
H27 4.211 -1.019 -0.936 -0.402 -0.226 0.463
H28 3.328 -0.778 1.397 -1.136 1.054 -2.232
H29 1.134 0.533 1.700 1.331 -0.567 -1.673

Bond to hydrogen, length, relaxed length, force on H away from its neighbour:
C1–H14 1.142 1.092 -1.032
C1–H15 1.092 1.091 0.090
C1–H16 1.086 1.088 0.096
C3–H17 1.181 1.082 -2.397
C4–H18 1.083 1.090 0.145
C4–H19 1.153 1.094 -1.604
C5–H20 1.134 1.090 -1.174
C5–H21 1.204 1.091 -2.490
C6–H22 0.929 1.094 8.682
C7–H23 1.106 1.093 -0.299
C7–H24 1.053 1.091 1.496
C9–H25 1.085 1.083 0.043
C10–H26 1.021 1.081 2.415
C11–H27 1.094 1.081 -0.340
C12–H28 1.194 1.081 -2.713
C13–H29 1.158 1.082 -2.152

**C=C/C=C(\C(=O)C=C)c1ccc(C(F)(F)F)cc1**

Energy above the relaxed shape: 0.611 eV

atom x y z Fx Fy Fz
C1 -3.393 -2.269 2.471 0.255 -0.694 -0.168
C2 -2.478 -2.256 1.470 -1.423 -1.086 0.552
C3 -1.755 -1.096 1.145 1.073 2.295 0.546
C4 -0.806 -0.904 0.201 0.684 -0.589 -0.956
C5 -0.446 -2.040 -0.744 -1.896 -0.121 0.249
O6 -1.337 -2.780 -1.194 1.370 0.778 0.418
C7 0.978 -2.218 -1.046 0.336 -1.399 -1.831
C8 1.361 -3.135 -1.974 -1.821 0.388 0.996
C9 -0.018 0.370 0.031 -1.951 -1.938 0.805
C10 0.350 1.052 1.157 1.153 2.363 -1.382
C11 0.991 2.315 0.972 0.129 -0.455 2.971
C12 1.242 2.776 -0.261 0.286 0.411 -2.773
C13 2.009 4.084 -0.489 0.144 -1.680 -1.143
F14 3.312 3.852 -0.794 -0.356 -0.135 0.066
F15 2.005 4.829 0.570 -0.165 1.076 1.049
F16 1.523 4.774 -1.535 -0.113 -0.021 0.349
C17 0.830 2.010 -1.416 1.807 3.488 -0.057
C18 0.182 0.861 -1.262 -0.566 -2.124 -0.948
H19 -3.951 -3.191 2.724 0.413 0.785 -0.224
H20 -3.554 -1.387 3.081 -0.081 -0.078 -0.061
H21 -2.339 -3.128 0.856 0.024 -0.212 -0.024
H22 -1.910 -0.231 1.821 -0.092 -0.493 -0.417
H23 1.713 -1.579 -0.627 0.340 0.473 0.556
H24 0.601 -3.771 -2.445 0.341 0.337 0.197
H25 2.370 -3.299 -2.213 1.108 -0.068 -0.284
H26 0.194 0.725 2.137 -0.305 -0.729 1.084
H27 1.344 2.890 1.875 -0.530 -0.678 -1.119
H28 1.078 2.455 -2.394 -0.321 -0.483 0.495
H29 -0.118 0.263 -2.160 0.157 0.590 1.056

Bond to hydrogen, length, relaxed length, force on H away from its neighbour:
C1–H19 1.107 1.080 -0.913
C1–H20 1.084 1.082 -0.086
C2–H21 1.076 1.079 0.189
C3–H22 1.109 1.086 -0.626
C7–H23 1.060 1.082 0.741
C8–H24 1.097 1.082 -0.516
C8–H25 1.050 1.079 1.140
C10–H26 1.045 1.080 1.290
C11–H27 1.127 1.080 -1.408
C17–H28 1.103 1.081 -0.706
C18–H29 1.120 1.082 -1.204

**CC(C)(C)C[C@@H](O)[C@H](O)Br**

Energy above the relaxed shape: 0.284 eV

atom x y z Fx Fy Fz
C1 -0.933 -1.891 -0.040 -1.039 0.922 0.700
C2 -0.935 -0.486 0.597 0.512 0.397 -0.543
C3 -1.227 -0.580 2.082 0.400 -0.032 0.980
C4 -1.999 0.418 -0.047 -0.102 -1.106 0.295
C5 0.476 0.143 0.459 -0.461 0.653 -0.379
C6 1.029 0.372 -0.974 -1.931 0.800 1.562
O7 0.352 1.529 -1.538 1.039 -0.892 -0.863
C8 2.468 0.637 -0.889 2.689 0.697 0.254
O9 2.813 1.849 -0.284 -0.197 -1.314 -0.087
Br10 3.164 0.680 -2.791 -0.042 -0.091 0.015
H11 -0.835 -1.836 -1.112 0.338 -0.118 -0.347
H12 -0.178 -2.485 0.440 0.426 -0.420 -0.104
H13 -1.906 -2.345 0.156 0.036 -0.144 0.004
H14 -1.185 0.441 2.547 -0.182 -0.900 -0.331
H15 -0.466 -1.215 2.613 -0.658 0.502 -0.455
H16 -2.222 -1.030 2.251 0.393 0.280 0.026
H17 -1.877 0.440 -1.112 0.112 0.262 -0.539
H18 -1.983 1.415 0.357 0.114 0.391 0.078
H19 -2.981 -0.016 0.147 -0.096 0.035 0.081
H20 0.484 1.111 0.970 -0.085 0.045 -0.109
H21 1.167 -0.460 1.027 0.408 -0.442 0.029
H22 0.840 -0.496 -1.554 -0.073 -0.760 -0.707
H23 0.667 1.535 -2.477 -0.449 0.233 1.010
H24 3.098 -0.157 -0.426 -0.751 0.536 -0.390
H25 2.107 2.451 -0.509 -0.401 0.466 -0.179

Bond to hydrogen, length, relaxed length, force on H away from its neighbour:
C1–H11 1.078 1.090 0.370
C1–H12 1.074 1.092 0.485
C1–H13 1.091 1.091 0.029
C3–H14 1.123 1.091 -0.962
C3–H15 1.124 1.092 -0.944
C3–H16 1.105 1.090 -0.464
C4–H17 1.072 1.088 0.554
C4–H18 1.076 1.090 0.393
C4–H19 1.091 1.090 0.087
C5–H20 1.095 1.092 -0.012
C5–H21 1.079 1.095 0.524
C6–H22 1.061 1.091 1.021
O7–H23 0.990 0.965 -1.099
C8–H24 1.114 1.085 -0.969
O9–H25 0.955 0.967 0.633